Distorted molecules: calculated positions (Å), relaxed positions (Å), forces (eV/Å, ±0.009) and work on the way back, half of force times distance (eV); atoms in the order of the SMILES, hydrogens last

CC(=O)Nc1ccc(-c2ccc(C)cc2)[nH]1:

atom x y z x0 y0 z0 Fx Fy Fz work
C1 -0.151 4.513 -3.054 -0.040 4.557 -3.123 1.386 8.201 -6.716 0.489
C2 -0.112 3.390 -2.330 0.000 3.320 -2.265 2.748 -7.137 3.357 0.513
O3 -0.423 3.335 -1.167 -0.391 3.327 -1.106 -1.406 0.380 1.771 0.030
N4 0.607 2.262 -2.820 0.486 2.203 -2.871 -0.901 -2.010 1.398 0.078
C5 0.592 0.782 -2.240 0.589 0.939 -2.286 -2.400 13.222 -1.199 1.069
C6 1.149 -0.179 -2.817 1.066 -0.231 -2.827 1.315 -6.840 -0.763 0.127
C7 0.935 -1.247 -1.862 0.954 -1.213 -1.807 -0.762 2.002 3.786 0.131
C8 0.395 -0.538 -0.684 0.416 -0.610 -0.689 -0.438 -4.325 -0.105 0.151
C9 -0.043 -1.101 0.644 0.079 -1.153 0.622 3.573 -2.810 -3.139 0.326
C10 0.645 -2.396 1.066 0.614 -2.377 1.040 -3.526 3.498 2.421 0.056
C11 0.424 -2.925 2.327 0.294 -2.907 2.279 -3.344 4.112 -0.139 0.258
C12 -0.546 -2.145 3.230 -0.563 -2.238 3.155 2.103 1.134 -2.739 0.032
C13 -1.047 -2.647 4.528 -0.922 -2.830 4.489 5.116 -9.666 -3.468 1.272
C14 -0.931 -0.836 2.773 -1.088 -1.016 2.742 -1.864 -3.301 -0.005 0.443
C15 -0.919 -0.448 1.390 -0.780 -0.482 1.496 0.955 0.773 3.653 0.247
N16 0.079 0.734 -1.039 0.196 0.710 -1.006 1.244 -4.406 -0.255 0.121
H17 -1.126 4.915 -3.362 -1.082 4.827 -3.287 -0.072 -0.575 0.509 0.043
H18 0.388 5.483 -2.709 0.432 5.371 -2.580 -0.895 -1.969 0.616 0.130
H19 0.403 4.475 -4.057 0.450 4.429 -4.085 -0.811 -0.651 1.091 -0.019
H20 0.763 2.143 -3.773 0.792 2.273 -3.824 0.211 0.519 -1.863 0.084
H21 1.474 -0.299 -3.793 1.439 -0.366 -3.828 0.652 0.154 -1.431 0.008
H22 1.128 -2.307 -1.771 1.214 -2.253 -1.896 0.244 0.203 -0.682 0.059
H23 1.196 -2.847 0.351 1.301 -2.906 0.392 1.909 -1.418 -1.917 0.103
H24 0.757 -3.862 2.578 0.725 -3.854 2.580 0.880 -1.983 0.801 -0.021
H25 -1.696 -3.610 4.380 -1.721 -3.565 4.386 0.500 2.167 0.220 0.043
H26 -0.036 -3.380 5.076 -0.066 -3.334 4.936 -2.682 2.542 -1.193 0.182
H27 -1.365 -2.002 5.146 -1.263 -2.061 5.179 -2.511 4.570 4.526 -0.188
H28 -1.753 -0.466 3.356 -1.754 -0.473 3.399 0.036 0.830 0.556 0.009
H29 -1.233 0.552 1.174 -1.228 0.458 1.204 -0.613 0.197 -0.448 -0.018
H30 -0.133 1.448 -0.447 -0.145 1.456 -0.420 -0.649 2.588 1.356 0.033

Sum of the work: 5.792 eV. Energy above the relaxed shape: 6.021 eV

CSCN(C)/C=C/C(N)=O:

atom x y z x0 y0 z0 Fx Fy Fz work
C1 1.078 -2.457 0.943 1.001 -2.437 0.901 -0.603 0.763 -1.415 0.061
S2 0.293 -2.966 -0.766 0.411 -2.987 -0.710 2.132 -0.648 1.318 0.169
C3 -1.063 -1.829 -0.905 -1.005 -1.862 -0.891 10.594 2.740 -10.435 0.189
N4 -0.572 -0.422 -0.996 -0.675 -0.469 -1.019 -1.425 -0.156 -0.194 0.079
C5 0.174 0.103 -2.162 0.085 -0.064 -2.179 -9.427 -2.412 -2.812 0.645
C6 -0.643 0.320 0.109 -0.641 0.308 0.095 6.354 7.509 -7.121 0.011
C7 -0.002 1.695 0.194 -0.052 1.515 0.229 -5.316 -7.431 1.612 0.830
C8 -0.221 2.259 1.463 -0.184 2.201 1.521 -0.080 -3.107 3.789 0.199
N9 0.460 3.334 1.653 0.450 3.413 1.600 3.439 6.582 -4.389 0.359
O10 -0.638 1.749 2.549 -0.776 1.735 2.484 -1.153 -0.348 -2.120 0.151
H11 0.175 -2.567 1.538 0.234 -2.576 1.660 0.681 -0.037 0.736 0.065
H12 1.992 -2.993 1.250 1.861 -3.053 1.149 -0.999 -0.558 -0.408 0.103
H13 1.426 -1.406 0.918 1.307 -1.395 0.873 -0.646 -0.355 -0.230 0.042
H14 -1.609 -1.879 -0.231 -1.668 -1.985 -0.037 -9.298 -0.920 10.868 1.377
H15 -1.421 -2.134 -1.852 -1.522 -2.204 -1.788 -1.048 -0.095 -0.814 0.030
H16 0.005 -0.705 -3.003 -0.129 -0.742 -3.001 -0.259 2.002 1.068 -0.019
H17 -0.119 1.104 -2.393 -0.205 0.945 -2.469 0.180 0.410 -0.158 -0.034
H18 1.012 -0.153 -1.914 1.160 -0.081 -1.987 10.089 -1.047 2.187 0.629
H19 -1.098 -0.098 0.807 -1.165 -0.088 0.957 -3.929 -2.949 6.629 0.614
H20 0.603 2.067 -0.516 0.517 1.976 -0.565 1.721 1.224 -2.257 -0.074
H21 0.185 3.979 2.377 0.254 3.969 2.412 0.113 -0.130 -0.001 0.005
H22 0.781 3.801 0.624 0.739 3.884 0.764 -1.119 -1.041 4.149 0.271

Sum of the work: 5.701 eV. Energy above the relaxed shape: 5.535 eV